Vibrations (computed, gas phase, harmonic):

**COC(=O)CN(C=O)CF, C5H8FNO3**

Frequencies (harmonic, cm-1): 29, 47, 84, 106, 143, 164, 207, 267, 309, 333, 371, 448, 531, 577, 714, 726, 914, 928, 1000, 1020, 1032, 1045, 1080, 1186, 1218, 1222, 1258, 1280, 1347, 1403, 1425, 1441, 1458, 1471, 1482, 1498, 1508, 1530, 1770, 1806, 3008, 3070, 3076, 3093, 3140, 3154, 3158, 3187
Zero-point energy: 87.6 kcal/mol
Entropy at 298.15 K (vibrations below 60 cm^-1 counted as 60): 431.9 J/(mol K)
Rotational constants (GHz): 1.973, 0.796, 0.651

**N#Cc1csc(S)n1, C4H2N2S2**

Frequencies (harmonic, cm-1): 129, 132, 180, 226, 258, 421, 431, 495, 551, 551, 662, 671, 766, 870, 919, 952, 1093, 1156, 1327, 1470, 1527, 2291, 2711, 3269
Zero-point energy: 33.0 kcal/mol
Entropy at 298.15 K (vibrations below 60 cm^-1 counted as 60): 363.8 J/(mol K)
Rotational constants (GHz): 3.214, 0.939, 0.727

**C/N=C(\CC#N)Cc1ccc(N)cc1, C11H13N3**

Frequencies (harmonic, cm-1): 25, 34, 50, 61, 103, 137, 163, 242, 260, 280, 297, 339, 344, 377, 408, 418, 442, 503, 532, 568, 608, 619, 652, 733, 771, 800, 834, 846, 854, 932, 940, 962, 970, 977, 1034, 1047, 1089, 1097, 1136, 1145, 1196, 1201, 1225, 1228, 1274, 1306, 1312, 1326, 1348, 1362, 1433, 1455, 1472, 1481, 1497, 1526, 1559, 1633, 1657, 1675, 1722, 2298, 3017, 3055, 3055, 3084, 3120, 3134, 3138, 3165, 3171, 3182, 3187, 3568, 3672
Zero-point energy: 139.2 kcal/mol
Entropy at 298.15 K (vibrations below 60 cm^-1 counted as 60): 494.5 J/(mol K)
Rotational constants (GHz): 1.138, 0.420, 0.345

**C[C@H]1O[C@H]1C1CC1, C6H10O**

Frequencies (harmonic, cm-1): 87, 168, 173, 226, 310, 393, 523, 585, 758, 781, 807, 838, 877, 932, 955, 1002, 1056, 1068, 1085, 1091, 1131, 1145, 1177, 1193, 1212, 1230, 1296, 1383, 1409, 1434, 1468, 1480, 1502, 1515, 1519, 3048, 3107, 3114, 3120, 3147, 3151, 3160, 3161, 3236, 3250
Zero-point energy: 93.3 kcal/mol
Entropy at 298.15 K (vibrations below 60 cm^-1 counted as 60): 346.8 J/(mol K)
Rotational constants (GHz): 5.208, 2.021, 1.767

**C[C@H]1O[C@@H]1C1CC1, C6H10O**

Frequencies (harmonic, cm-1): 96, 160, 195, 212, 297, 392, 478, 592, 761, 788, 818, 837, 888, 931, 960, 1028, 1056, 1068, 1086, 1099, 1128, 1136, 1174, 1190, 1208, 1226, 1282, 1360, 1409, 1420, 1464, 1484, 1500, 1515, 1524, 3042, 3110, 3117, 3118, 3137, 3148, 3151, 3166, 3237, 3249
Zero-point energy: 93.3 kcal/mol
Entropy at 298.15 K (vibrations below 60 cm^-1 counted as 60): 346.5 J/(mol K)
Rotational constants (GHz): 7.658, 1.569, 1.554

**C1CC[C@]23SCC[C@H]2CCO[C@@H]3C1, C11H18OS**

Frequencies (harmonic, cm-1): 93, 134, 158, 191, 219, 254, 259, 344, 363, 377, 396, 408, 452, 480, 523, 551, 560, 646, 699, 718, 794, 826, 849, 868, 880, 906, 926, 945, 955, 984, 993, 1017, 1037, 1056, 1066, 1085, 1090, 1127, 1143, 1151, 1168, 1174, 1188, 1202, 1245, 1270, 1274, 1298, 1301, 1312, 1319, 1350, 1357, 1365, 1380, 1383, 1389, 1391, 1397, 1402, 1418, 1476, 1482, 1486, 1491, 1496, 1505, 1506, 1512, 2987, 2989, 3010, 3021, 3026, 3040, 3041, 3044, 3048, 3063, 3077, 3080, 3086, 3088, 3095, 3097, 3106, 3125
Zero-point energy: 174.5 kcal/mol
Entropy at 298.15 K (vibrations below 60 cm^-1 counted as 60): 425.3 J/(mol K)
Rotational constants (GHz): 0.976, 0.785, 0.559